Geometry and vibrations, calculated (gas phase, Å, at the energy minimum):

Oc1nc(F)co1, C3H2FNO2

9
Oc1nc(F)co1
C 0.40 0.28 -0.76
C -0.04 -0.37 1.16
C -1.22 -0.28 0.52
H -2.25 -0.45 0.77
N 1.01 -0.02 0.34
F 0.19 -0.75 2.40
O 0.93 0.69 -1.90
H 1.89 0.74 -1.76
O -0.92 0.16 -0.76

Frequencies (harmonic, cm-1): 234, 352, 379, 422, 538, 633, 639, 695, 754, 774, 997, 1034, 1126, 1215, 1255, 1373, 1514, 1662, 1693, 3334, 3825
Zero-point energy: 146 kJ/mol
Entropy at 298.15 K (vibrations below 60 cm^-1 counted as 60): 310.0 J/(mol K)
Rotational constants (GHz): 7.534, 2.190, 1.697

Sc1coc(Cc2ccccc2)n1, C10H9NOS

22
Sc1coc(Cc2ccccc2)n1
C -0.56 -0.79 1.35
C 2.12 0.63 -2.29
H -0.29 2.41 0.20
H -2.39 1.48 -0.38
H 0.43 -0.92 1.77
N 2.44 0.66 -0.07
C 3.01 0.36 -1.31
C -2.77 -1.64 0.91
H -4.07 -0.32 -0.18
H 2.12 0.54 -3.35
H -1.25 -2.72 1.97
O 0.98 1.11 -1.70
H 4.59 -1.18 -0.65
C -1.50 -1.80 1.46
C -2.14 0.56 0.14
C 1.26 1.09 -0.37
S 4.67 -0.16 -1.51
C 0.17 1.49 0.56
H 0.63 1.69 1.53
H -3.50 -2.43 0.99
C -0.87 0.40 0.69
C -3.09 -0.46 0.25

Frequencies (harmonic, cm-1): 13, 24, 54, 124, 163, 195, 224, 299, 347, 392, 409, 455, 497, 572, 628, 636, 703, 708, 739, 770, 804, 842, 860, 908, 936, 948, 975, 989, 990, 1007, 1019, 1050, 1101, 1138, 1164, 1175, 1197, 1201, 1226, 1246, 1322, 1331, 1359, 1384, 1475, 1490, 1534, 1585, 1615, 1636, 1655, 2702, 3072, 3130, 3174, 3176, 3188, 3198, 3208, 3306
Zero-point energy: 438 kJ/mol
Entropy at 298.15 K (vibrations below 60 cm^-1 counted as 60): 447.1 J/(mol K)
Rotational constants (GHz): 1.803, 0.335, 0.315